Conformers, computed (isolated molecules, atoms numbered as in the SMILES, hydrogens last, ±0.1 kcal/mol):

**N#Cc1ccc([C@H](C=O)C[C@@H]2CO2)cc1**

conformer,shape,energy above the lowest (kcal/mol)
1,C5-C6-C7-C8 -124°; C6-C7-C8-O9 -116°; C6-C7-C10-C11 -169°; C7-C10-C11-C12 137°,0.00
2,C5-C6-C7-C8 57°; C6-C7-C8-O9 -122°; C6-C7-C10-C11 -62°; C7-C10-C11-C12 148°,1.15
3,C5-C6-C7-C8 -122°; C6-C7-C8-O9 -120°; C6-C7-C10-C11 -61°; C7-C10-C11-C12 -91°,1.50
4,C5-C6-C7-C8 40°; C6-C7-C8-O9 -130°; C6-C7-C10-C11 58°; C7-C10-C11-C12 -91°,1.68

**OB(O)Cn1cc(Cl)c(/C=C/c2ccccc2)c1CCF**

conformer,shape,energy above the lowest (kcal/mol)
1,H22-O1-B2-O3 2°; O1-B2-O3-H23 -180°; O1-B2-C4-N5 172°; B2-C4-N5-C6 77°; C7-C9-C10-C11 -157°,0.00
2,H22-O1-B2-O3 1°; O1-B2-O3-H23 -180°; O1-B2-C4-N5 -178°; B2-C4-N5-C6 -97°; C7-C9-C10-C11 -6°,0.46
3,H22-O1-B2-O3 176°; O1-B2-O3-H23 -1°; O1-B2-C4-N5 -17°; B2-C4-N5-C6 -79°; C7-C9-C10-C11 -141°,2.93
4,H22-O1-B2-O3 0°; O1-B2-O3-H23 -1°; O1-B2-C4-N5 -180°; B2-C4-N5-C6 -102°; C7-C9-C10-C11 -6°,5.56
5,H22-O1-B2-O3 -1°; O1-B2-O3-H23 0°; O1-B2-C4-N5 2°; B2-C4-N5-C6 -101°; C7-C9-C10-C11 -4°,5.56

**CN(C)/C=C/CC(C)(C)C**

conformer,shape,energy above the lowest (kcal/mol)
1,C1-N2-C4-C5 9°; C4-C5-C6-C7 115°; C5-C6-C7-C8 179°,0.00
2,C1-N2-C4-C5 8°; C4-C5-C6-C7 7°; C5-C6-C7-C8 60°,4.59

**CN(C)C[C@H](C#N)C(=O)O**

conformer,shape,energy above the lowest (kcal/mol)
1,C1-N2-C4-C5 78°; N2-C4-C5-C6 -175°; C4-C5-C8-O9 143°; C5-C8-O10-H20 6°; hydrogen bond O10-H···N2 1.73 Å,0.00
2,C1-N2-C4-C5 -87°; N2-C4-C5-C6 69°; C4-C5-C8-O9 -142°; C5-C8-O10-H20 -6°; hydrogen bond O10-H···N2 1.71 Å,0.31
3,C1-N2-C4-C5 69°; N2-C4-C5-C6 171°; C4-C5-C8-O9 -116°; C5-C8-O10-H20 -178°,1.17
4,C1-N2-C4-C5 167°; N2-C4-C5-C6 85°; C4-C5-C8-O9 111°; C5-C8-O10-H20 176°,1.89
5,C1-N2-C4-C5 170°; N2-C4-C5-C6 -153°; C4-C5-C8-O9 31°; C5-C8-O10-H20 -177°,2.93

**CC(C)(C)[C@H](c1ccccc1)c1cccc2ncnnc12**

conformer,shape,energy above the lowest (kcal/mol)
1,C1-C2-C5-C6 -54°; C2-C5-C6-C7 116°; C2-C5-C12-C13 78°,0.00
2,C1-C2-C5-C6 -173°; C2-C5-C6-C7 112°; C2-C5-C12-C13 75°,0.03
3,C1-C2-C5-C6 -174°; C2-C5-C6-C7 -76°; C2-C5-C12-C13 65°,0.22
4,C1-C2-C5-C6 -69°; C2-C5-C6-C7 -80°; C2-C5-C12-C13 42°,0.62

**NCCC[C@H](Br)B(O)O**

conformer,shape,energy above the lowest (kcal/mol)
1,H10-N1-C2-C3 177°; N1-C2-C3-C4 -63°; C2-C3-C4-C5 180°; C3-C4-C5-Br6 -64°; C4-C5-B7-O8 -58°,0.00
2,H10-N1-C2-C3 66°; N1-C2-C3-C4 179°; C2-C3-C4-C5 -180°; C3-C4-C5-Br6 -175°; C4-C5-B7-O8 -155°,4.69
3,H10-N1-C2-C3 59°; N1-C2-C3-C4 -179°; C2-C3-C4-C5 -176°; C3-C4-C5-Br6 -64°; C4-C5-B7-O8 -148°,4.81
4,H10-N1-C2-C3 -175°; N1-C2-C3-C4 -176°; C2-C3-C4-C5 -69°; C3-C4-C5-Br6 -170°; C4-C5-B7-O8 -129°,5.08